Electron affinities of radicals (computed, isolated molecules, 298.15 K, from a machine-learned potential, ±2 kJ/mol):

radical: anion | electron affinity (kJ/mol)
- [CH2]C(=O)c1cccc(NCC(F)(F)F)c1: [CH2-]C(=O)c1cccc(NCC(F)(F)F)c1 | 209.7
- [CH2]C(=O)Nc1cc(Br)nc(OC)c1: [CH2-]C(=O)Nc1cc(Br)nc(OC)c1 | 228.2
- CC(=O)c1cccc([N]CC(F)(F)F)c1: CC(=O)c1cccc([N-]CC(F)(F)F)c1 | 233.3
- [CH2]S(=O)(=O)C=CC(O)C(F)F: [CH2-]S(=O)(=O)C=CC(O)C(F)F | 267.6
- [C]#CC1CCCC(N)O1: [C-]#CC1CCCC(N)O1 | 308.7
- CS(=O)(=O)C=CC([O])C(F)F: CS(=O)(=O)C=CC([O-])C(F)F | 319.3
- COc1cc([N]C(C)=O)cc(Br)n1: COc1cc([N-]C(C)=O)cc(Br)n1 | 329.0
- COc1ccc(C([O])=O)cn1: COc1ccc(C(=O)[O-])cn1 | 360.4